**Effects of one substituent, calculated (isolated molecules, 298.15 K, machine-learned potential, ±0.02 eV)**

Bond dissociation enthalpy:

substituent	molecule	product	bond dissociation enthalpy (eV)
vinyl	C=CC(NC(=O)c1ccccc1)C1CC1	C=C[C](NC(=O)c1ccccc1)C1CC1 + [H]	3.518
acetyl	CC(=O)C(NC(=O)c1ccccc1)C1CC1	CC(=O)[C](NC(=O)c1ccccc1)C1CC1 + [H]	3.598
ethynyl	C#CC(NC(=O)c1ccccc1)C1CC1	C#C[C](NC(=O)c1ccccc1)C1CC1 + [H]	3.613
formyl	O=CC(NC(=O)c1ccccc1)C1CC1	O=C[C](NC(=O)c1ccccc1)C1CC1 + [H]	3.681
cyano	N#CC(NC(=O)c1ccccc1)C1CC1	N#C[C](NC(=O)c1ccccc1)C1CC1 + [H]	3.702
methoxycarbonyl	COC(=O)C(NC(=O)c1ccccc1)C1CC1	COC(=O)[C](NC(=O)c1ccccc1)C1CC1 + [H]	3.714
carbamoyl	NC(=O)C(NC(=O)c1ccccc1)C1CC1	NC(=O)[C](NC(=O)c1ccccc1)C1CC1 + [H]	3.731
nitro	O=C(NC(C1CC1)[N+](=O)[O-])c1ccccc1	O=C(N[C](C1CC1)[N+](=O)[O-])c1ccccc1 + [H]	3.751
carboxy	O=C(NC(C(=O)O)C1CC1)c1ccccc1	O=C(O)[C](NC(=O)c1ccccc1)C1CC1 + [H]	3.863
amino	NC(NC(=O)c1ccccc1)C1CC1	N[C](NC(=O)c1ccccc1)C1CC1 + [H]	3.908
acetamido	CC(=O)NC(NC(=O)c1ccccc1)C1CC1	CC(=O)N[C](NC(=O)c1ccccc1)C1CC1 + [H]	3.936
hydroxy	O=C(NC(O)C1CC1)c1ccccc1	O=C(N[C](O)C1CC1)c1ccccc1 + [H]	3.952
methylthio	CSC(NC(=O)c1ccccc1)C1CC1	CS[C](NC(=O)c1ccccc1)C1CC1 + [H]	3.958
mercapto	O=C(NC(S)C1CC1)c1ccccc1	O=C(N[C](S)C1CC1)c1ccccc1 + [H]	3.969
H	O=C(NCC1CC1)c1ccccc1	O=C(N[CH]C1CC1)c1ccccc1 + [H]	3.979
hydroxymethyl	O=C(NC(CO)C1CC1)c1ccccc1	O=C(N[C](CO)C1CC1)c1ccccc1 + [H]	3.989
dimethylamino	CN(C)C(NC(=O)c1ccccc1)C1CC1	CN(C)[C](NC(=O)c1ccccc1)C1CC1 + [H]	4.007
methylsulfonyl	CS(=O)(=O)C(NC(=O)c1ccccc1)C1CC1	CS(=O)(=O)[C](NC(=O)c1ccccc1)C1CC1 + [H]	4.013
ethyl	CCC(NC(=O)c1ccccc1)C1CC1	CC[C](NC(=O)c1ccccc1)C1CC1 + [H]	4.039
methyl	CC(NC(=O)c1ccccc1)C1CC1	C[C](NC(=O)c1ccccc1)C1CC1 + [H]	4.056
cyclopropyl	O=C(NC(C1CC1)C1CC1)c1ccccc1	O=C(N[C](C1CC1)C1CC1)c1ccccc1 + [H]	4.058
isopropyl	CC(C)C(NC(=O)c1ccccc1)C1CC1	CC(C)[C](NC(=O)c1ccccc1)C1CC1 + [H]	4.072
aminomethyl	NCC(NC(=O)c1ccccc1)C1CC1	NC[C](NC(=O)c1ccccc1)C1CC1 + [H]	4.082
chloro	O=C(NC(Cl)C1CC1)c1ccccc1	O=C(N[C](Cl)C1CC1)c1ccccc1 + [H]	4.112
bromo	O=C(NC(Br)C1CC1)c1ccccc1	O=C(N[C](Br)C1CC1)c1ccccc1 + [H]	4.157
methoxy	COC(NC(=O)c1ccccc1)C1CC1	CO[C](NC(=O)c1ccccc1)C1CC1 + [H]	4.188
tert-butyl	CC(C)(C)C(NC(=O)c1ccccc1)C1CC1	CC(C)(C)[C](NC(=O)c1ccccc1)C1CC1 + [H]	4.197
fluoro	O=C(NC(F)C1CC1)c1ccccc1	O=C(N[C](F)C1CC1)c1ccccc1 + [H]	4.253
trifluoromethyl	O=C(NC(C1CC1)C(F)(F)F)c1ccccc1	O=C(N[C](C1CC1)C(F)(F)F)c1ccccc1 + [H]	4.274
acetoxy	CC(=O)OC(NC(=O)c1ccccc1)C1CC1	CC(=O)O[C](NC(=O)c1ccccc1)C1CC1 + [H]	4.287

substituent	molecule	product	bond dissociation enthalpy (eV)
H	CBCc1ccccc1	C[B]Cc1ccccc1 + [H]	4.487
hydroxymethyl	OCCBCc1ccccc1	OCC[B]Cc1ccccc1 + [H]	4.511
bromo	BrCBCc1ccccc1	BrC[B]Cc1ccccc1 + [H]	4.512
methoxycarbonyl	COC(=O)CBCc1ccccc1	COC(=O)C[B]Cc1ccccc1 + [H]	4.514
carbamoyl	NC(=O)CBCc1ccccc1	NC(=O)C[B]Cc1ccccc1 + [H]	4.521
2-furyl	B(Cc1ccccc1)Cc1ccco1	[B](Cc1ccccc1)Cc1ccco1 + [H]	4.527
carboxymethyl	O=C(O)CCBCc1ccccc1	O=C(O)CC[B]Cc1ccccc1 + [H]	4.552

Proton affinity:

substituent	molecule	product	proton affinity (eV)
nitro	CN(C[N+](=O)[O-])C(=O)CN	CN(C[N+](=O)[O-])C(=[OH+])CN	9.321
cyano	CN(CC#N)C(=O)CN	CN(CC#N)C(=[OH+])CN	9.412
fluoro	CN(CF)C(=O)CN	CN(CF)C(=[OH+])CN	9.503
bromo	CN(CBr)C(=O)CN	CN(CBr)C(=[OH+])CN	9.533
chloro	CN(CCl)C(=O)CN	CN(CCl)C(=[OH+])CN	9.536
trifluoromethyl	CN(CC(F)(F)F)C(=O)CN	CN(CC(F)(F)F)C(=[OH+])CN	9.549
methylsulfonyl	CN(CS(C)(=O)=O)C(=O)CN	CN(CS(C)(=O)=O)C(=[OH+])CN	9.584
acetoxy	CC(=O)OCN(C)C(=O)CN	CC(=O)OCN(C)C(=[OH+])CN	9.641
hydroxy	CN(CO)C(=O)CN	CN(CO)C(=[OH+])CN	9.646
mercapto	CN(CS)C(=O)CN	CN(CS)C(=[OH+])CN	9.667
methylthio	CSCN(C)C(=O)CN	CSCN(C)C(=[OH+])CN	9.760
carboxy	CN(CC(=O)O)C(=O)CN	CN(CC(=O)O)C(=[OH+])CN	9.771
formyl	CN(CC=O)C(=O)CN	CN(CC=O)C(=[OH+])CN	9.772
ethynyl	C#CCN(C)C(=O)CN	C#CCN(C)C(=[OH+])CN	9.798
methoxy	COCN(C)C(=O)CN	COCN(C)C(=[OH+])CN	9.811
carbamoyl	CN(CC(N)=O)C(=O)CN	CN(CC(N)=O)C(=[OH+])CN	9.854
methoxycarbonyl	COC(=O)CN(C)C(=O)CN	COC(=O)CN(C)C(=[OH+])CN	9.861
H	CN(C)C(=O)CN	CN(C)C(=[OH+])CN	9.877
acetyl	CC(=O)CN(C)C(=O)CN	CC(=O)CN(C)C(=[OH+])CN	9.883
vinyl	C=CCN(C)C(=O)CN	C=CCN(C)C(=[OH+])CN	9.884
amino	CN(CN)C(=O)CN	CN(CN)C(=[OH+])CN	9.902
methyl	CCN(C)C(=O)CN	CCN(C)C(=[OH+])CN	9.935
phenyl	CN(Cc1ccccc1)C(=O)CN	CN(Cc1ccccc1)C(=[OH+])CN	9.941
ethyl	CCCN(C)C(=O)CN	CCCN(C)C(=[OH+])CN	9.957
acetamido	CC(=O)NCN(C)C(=O)CN	CC(=O)NCN(C)C(=[OH+])CN	9.960
cyclopropyl	CN(CC1CC1)C(=O)CN	CN(CC1CC1)C(=[OH+])CN	9.966
tert-butyl	CN(CC(C)(C)C)C(=O)CN	CN(CC(C)(C)C)C(=[OH+])CN	9.975
dimethylamino	CN(C)CN(C)C(=O)CN	CN(C)CN(C)C(=[OH+])CN	9.977
isopropyl	CC(C)CN(C)C(=O)CN	CC(C)CN(C)C(=[OH+])CN	9.994
hydroxymethyl	CN(CCO)C(=O)CN	CN(CCO)C(=[OH+])CN	10.006
4-aminophenyl	CN(Cc1ccc(N)cc1)C(=O)CN	CN(Cc1ccc(N)cc1)C(=[OH+])CN	10.072
trimethylsilyl	CN(C[Si](C)(C)C)C(=O)CN	CN(C[Si](C)(C)C)C(=[OH+])CN	10.078
aminomethyl	CN(CCN)C(=O)CN	CN(CCN)C(=[OH+])CN	10.086
benzyl	CN(CCc1ccccc1)C(=O)CN	CN(CCc1ccccc1)C(=[OH+])CN	10.104